**Reaction energies (calculated, isolated molecules, 298.15 K, ±0.6 kcal/mol)**

reaction: type; reaction enthalpy (kcal/mol); ΔG (kcal/mol)
NCC(O)C(=O)OCCc1ccccc1 = NCC(=O)C(=O)OCCc1ccccc1 + [H][H] (hydrogen): loss of hydrogen from the alcohol; 23.5; 13.7
NCC(O)C(=O)OCCc1ccccc1 + ClCl (chlorine) = NCC(O)C(=O)OCCc1cccc(Cl)c1 + Cl (hydrogen chloride): chlorination of the aromatic ring; -27.8; -27.4
NCC(O)C(=O)OCCc1ccccc1 + C (methane) = CC(O)C(=O)OCCc1ccccc1 + CN (methylamine): exchange of groups with methane; 6.8; 4.2
NCC(O)C(=O)OCCc1ccccc1 + ClCl (chlorine) = NCC(O)(Cl)C(=O)OCCc1ccccc1 + Cl (hydrogen chloride): chlorination of a saturated carbon; -31.0; -30.0
CC(C)(C)C(F)Cl + O (water) = CC(C)(C)C(O)F + Cl (hydrogen chloride): exchange of chlorine for hydroxyl; -2.7; -2.2
CC(C)(C)C(F)Cl + C (methane) = CC(C)C (isobutane) + CC(F)Cl: exchange of groups with methane; 4.9; 2.9
CC(C)(C)C(F)Cl + C (methane) = CC(C)(C)C (neopentane) + FCCl: exchange of groups with methane; 8.2; 7.4
CC(C)(C)C(F)Cl + ClCl (chlorine) = CC(C)(C)C(F)(Cl)Cl + Cl (hydrogen chloride): chlorination of a saturated carbon; -26.9; -25.9
O=Cc1[nH]nnc1CCO + C (methane) = C=O (formaldehyde) + Cc1[nH]nnc1CCO: exchange of groups with methane; 10.3; 8.3
O=Cc1[nH]nnc1CCO + NO (hydroxylamine) = OCCc1nn[nH]c1C=NO + O (water): oxime formation; -14.3; -13.2
O=Cc1[nH]nnc1CCO + O (water) = OCCc1nn[nH]c1C(O)O: hydration of the carbonyl group; -5.4; 5.8
O=Cc1[nH]nnc1CCO + C (methane) = CCc1nn[nH]c1C=O + CO (methanol): exchange of groups with methane; 7.5; 4.8